**Bond lengths and angles, calculated (gas phase, atoms numbered as in the SMILES, hydrogens last)**

**CC(C)(C)Cc1cc2c(cc1OC(F)(F)F)[C@H](F)[C@@H](O)SC2**

bond: length (Å)
C1-C2: 1.527
C2-C3: 1.526
C2-C4: 1.526
C2-C5: 1.546
C5-C6: 1.503
C6:C7: 1.398
C7:C8: 1.388
C8:C9: 1.398
C9:C10: 1.387
C10:C11: 1.387
C11-O12: 1.402
O12-C13: 1.347
C13-F14: 1.334
C13-F15: 1.334
C13-F16: 1.320
C9-C17: 1.494
C17-F18: 1.393
C17-C19: 1.528
C19-O20: 1.407
C19-S21: 1.821
S21-C22: 1.823
C11:C6: 1.392
C22-C8: 1.495

angle: value (degrees)
C1-C2-C3: 109.1
C1-C2-C4: 109.3
C1-C2-C5: 107.1
C3-C2-C4: 109.4
C3-C2-C5: 110.9
C4-C2-C5: 111.0
C2-C5-C6: 115.3
C5-C6-C7: 120.8
C5-C6-C11: 122.5
C7-C6-C11: 116.7
C6-C7-C8: 122.1
C7-C8-C9: 119.3
C7-C8-C22: 122.2
C9-C8-C22: 118.5

**CC(=O)N[C@H]1NC(=O)[C@H]1[Si](C)(C)C**

bond: length (Å)
C1-C2: 1.508
C2=O3: 1.218
C2-N4: 1.362
N4-C5: 1.437
C5-N6: 1.458
N6-C7: 1.385
C7=O8: 1.201
C7-C9: 1.529
C9-Si10: 1.888
Si10-C11: 1.872
Si10-C12: 1.864
Si10-C13: 1.862
C9-C5: 1.561

angle: value (degrees)
C1-C2-O3: 122.6
C1-C2-N4: 115.4
O3-C2-N4: 122.0
C2-N4-C5: 121.8
N4-C5-N6: 111.8
N4-C5-C9: 119.8
N6-C5-C9: 88.0
C5-N6-C7: 94.3
N6-C7-O8: 131.7
N6-C7-C9: 92.0
O8-C7-C9: 136.3
C7-C9-Si10: 116.0
C7-C9-C5: 84.9
Si10-C9-C5: 121.9

**CC(=O)N[C@H]1NC(=O)[C@@H]1[Si](C)(C)C**

bond: length (Å)
C1-C2: 1.507
C2=O3: 1.219
C2-N4: 1.363
N4-C5: 1.435
C5-N6: 1.459
N6-C7: 1.385
C7=O8: 1.201
C7-C9: 1.528
C9-Si10: 1.889
Si10-C11: 1.862
Si10-C12: 1.863
Si10-C13: 1.867
C9-C5: 1.558

angle: value (degrees)
C1-C2-O3: 122.2
C1-C2-N4: 115.7
O3-C2-N4: 122.1
C2-N4-C5: 121.4
N4-C5-N6: 113.1
N4-C5-C9: 118.5
N6-C5-C9: 88.1
C5-N6-C7: 94.3
N6-C7-O8: 131.6
N6-C7-C9: 92.1
O8-C7-C9: 136.2
C7-C9-Si10: 115.0
C7-C9-C5: 85.0
Si10-C9-C5: 117.0

**CC(C)(C)C/C=C\CCO**

bond: length (Å)
C1-C2: 1.526
C2-C3: 1.527
C2-C4: 1.526
C2-C5: 1.543
C5-C6: 1.499
C6=C7: 1.339
C7-C8: 1.499
C8-C9: 1.525
C9-O10: 1.416

angle: value (degrees)
C1-C2-C3: 109.6
C1-C2-C4: 109.3
C1-C2-C5: 110.1
C3-C2-C4: 109.3
C3-C2-C5: 110.6
C4-C2-C5: 107.9
C2-C5-C6: 114.7
C5-C6-C7: 126.8
C6-C7-C8: 126.7
C7-C8-C9: 110.8
C8-C9-O10: 111.8

**O=[N+]([O-])CO[SiH3]**

bond: length (Å)
O1=N2: 1.219
N2-O3: 1.216
N2-C4: 1.521
C4-O5: 1.360
O5-Si6: 1.663

angle: value (degrees)
O1-N2-O3: 126.5
O1-N2-C4: 117.3
O3-N2-C4: 116.2
N2-C4-O5: 111.9
C4-O5-Si6: 125.8

**CCCO[C@]12CC[C@H]1C[C@@H](OC(F)(F)F)[C@H]2C(C)=O**

bond: length (Å)
C1-C2: 1.521
C2-C3: 1.513
C3-O4: 1.421
O4-C5: 1.406
C5-C6: 1.551
C6-C7: 1.548
C7-C8: 1.549
C8-C9: 1.524
C9-C10: 1.526
C10-O11: 1.454
O11-C12: 1.335
C12-F13: 1.343
C12-F14: 1.320
C12-F15: 1.338
C10-C16: 1.532
C16-C17: 1.520
C17-C18: 1.508
C17=O19: 1.210
C8-C5: 1.552
C16-C5: 1.540

angle: value (degrees)
C1-C2-C3: 112.4
C2-C3-O4: 107.9
C3-O4-C5: 115.1
O4-C5-C6: 115.8
O4-C5-C8: 111.2
O4-C5-C16: 112.9
C6-C5-C8: 90.1
C6-C5-C16: 118.0
C8-C5-C16: 105.6
C5-C6-C7: 89.8
C6-C7-C8: 90.3
C7-C8-C9: 117.4
C7-C8-C5: 89.8
C9-C8-C5: 107.1